Geometry and vibrations (computed, gas phase, Å, at the energy minimum):

**CP(C)C/C=C\CCO, C7H15OP**

Harmonic vibrations (cm^-1): 43, 57, 74, 124, 156, 191, 201, 212, 246, 261, 308, 324, 425, 482, 532, 554, 678, 712, 732, 771, 813, 832, 841, 885, 915, 943, 966, 992, 1002, 1040, 1087, 1102, 1173, 1209, 1216, 1251, 1292, 1315, 1330, 1351, 1386, 1411, 1433, 1462, 1468, 1470, 1476, 1482, 1490, 1514, 1701, 3010, 3019, 3024, 3026, 3041, 3091, 3098, 3102, 3112, 3113, 3127, 3128, 3137, 3159, 3755
Zero-point energy: 131.3 kcal/mol
Entropy at 298.15 K (vibrations below 60 cm^-1 counted as 60): 450.4 J/(mol K)
Rotational constants (GHz): 2.172, 0.773, 0.657

24
CP(C)C/C=C\CCO C7H15OP
H -1.458 -1.147 -3.335
H 0.954 2.260 2.819
P -0.152 -0.949 -1.303
H 1.788 0.535 -0.327
C -0.994 1.037 0.404
H 0.778 0.551 2.445
C 0.913 1.538 2.001
O 2.417 0.457 0.399
H 3.062 1.450 2.014
H -1.877 0.320 -2.458
H -0.134 -0.804 1.094
H -0.442 2.947 0.988
H -1.782 1.458 -0.213
H -1.798 -0.952 0.497
H -1.156 -3.123 -0.751
H 0.578 -3.062 -0.368
C -1.650 -0.739 -2.344
H -2.514 -1.247 -1.913
C 2.261 1.549 1.284
H 2.400 2.501 0.761
C -0.181 -2.771 -1.093
C -0.231 1.889 1.098
C -0.839 -0.448 0.342
H 0.056 -3.251 -2.041

**CP(C)C/C=C/CN, C6H14NP**

Harmonic vibrations (cm^-1): 37, 52, 110, 122, 184, 194, 202, 230, 264, 285, 297, 339, 447, 511, 675, 716, 731, 795, 818, 837, 859, 903, 906, 946, 965, 996, 1038, 1079, 1129, 1164, 1199, 1220, 1292, 1314, 1321, 1329, 1355, 1425, 1457, 1466, 1469, 1476, 1480, 1511, 1656, 1720, 2992, 3017, 3022, 3024, 3059, 3073, 3111, 3111, 3125, 3129, 3135, 3147, 3502, 3591
Zero-point energy: 120.9 kcal/mol
Entropy at 298.15 K (vibrations below 60 cm^-1 counted as 60): 435.0 J/(mol K)
Rotational constants (GHz): 3.791, 0.685, 0.621

22
CP(C)C/C=C/CN C6H14NP
C 0.322 -2.243 2.041
H -1.497 -0.361 -1.099
C 0.352 2.762 -2.102
H -0.948 -3.831 2.296
H 1.809 -1.037 0.132
P 0.420 0.952 -1.795
H 1.961 1.466 -0.023
C 0.974 0.996 -0.027
H -1.142 -3.062 0.877
H 0.520 -2.207 3.114
C 1.052 -0.379 0.550
C -1.367 0.634 -1.523
H 0.297 1.625 0.558
N -0.965 -2.918 1.862
H 1.364 3.166 -2.136
H -0.533 -0.219 1.918
H -1.808 1.367 -0.845
H -1.893 0.669 -2.476
C 0.245 -0.851 1.501
H 1.166 -2.762 1.572
H -0.213 3.283 -1.328
H -0.115 2.950 -3.068

**CP(C)C/C=C/Cc1ccccc1, C12H17P**

Harmonic vibrations (cm^-1): 19, 24, 41, 77, 87, 172, 186, 196, 206, 226, 263, 290, 311, 337, 351, 410, 469, 539, 579, 629, 674, 710, 715, 730, 760, 795, 806, 836, 851, 859, 902, 909, 928, 938, 965, 987, 991, 1004, 1019, 1049, 1063, 1089, 1099, 1152, 1173, 1198, 1218, 1220, 1227, 1301, 1315, 1327, 1329, 1338, 1360, 1364, 1457, 1466, 1469, 1476, 1481, 1482, 1490, 1532, 1633, 1653, 1716, 3016, 3021, 3024, 3035, 3073, 3082, 3109, 3111, 3125, 3127, 3131, 3138, 3166, 3170, 3185, 3194, 3206
Zero-point energy: 160.7 kcal/mol
Entropy at 298.15 K (vibrations below 60 cm^-1 counted as 60): 502.4 J/(mol K)
Rotational constants (GHz): 1.424, 0.303, 0.269

30
CP(C)C/C=C/Cc1ccccc1 C12H17P
C 2.597 -1.814 3.377
C -1.244 -0.721 -3.049
H -2.639 1.068 0.371
C -1.527 1.085 -1.463
H 1.451 0.646 2.421
C -1.085 1.558 -3.795
C -1.480 -0.279 -1.754
C -1.327 1.996 -2.496
H -0.930 2.279 -4.586
H -1.929 2.624 -0.044
H -1.627 -0.997 -0.956
H 0.375 1.683 0.540
H 2.223 -2.565 0.423
H 3.105 -2.763 3.213
C -0.599 0.392 1.865
H -1.214 -1.782 -3.259
H 0.988 -1.381 -0.008
H -1.361 3.057 -2.283
C -1.043 0.198 -4.075
H 3.273 -1.000 3.109
H 2.357 -1.742 4.438
C -0.568 1.224 0.823
C -1.750 1.547 -0.042
P 1.048 -1.768 2.390
H -1.540 -0.079 2.135
H 2.534 -0.834 0.669
H 0.396 0.116 3.738
H -0.855 -0.143 -5.083
C 0.599 0.008 2.670
C 1.773 -1.616 0.711

**CP(C)C/C=C\Cc1ccccc1, C12H17P**

Harmonic vibrations (cm^-1): 31, 52, 64, 84, 100, 150, 197, 202, 212, 257, 261, 291, 307, 338, 408, 439, 479, 543, 601, 628, 677, 703, 712, 731, 747, 769, 802, 835, 840, 859, 894, 907, 932, 960, 967, 976, 986, 995, 1004, 1019, 1050, 1067, 1103, 1165, 1172, 1199, 1212, 1223, 1233, 1276, 1314, 1319, 1329, 1341, 1365, 1424, 1458, 1463, 1468, 1476, 1478, 1485, 1493, 1532, 1631, 1652, 1698, 3017, 3021, 3026, 3041, 3078, 3084, 3109, 3114, 3123, 3126, 3141, 3165, 3167, 3172, 3185, 3194, 3207
Zero-point energy: 160.9 kcal/mol
Entropy at 298.15 K (vibrations below 60 cm^-1 counted as 60): 495.6 J/(mol K)
Rotational constants (GHz): 0.953, 0.516, 0.414

30
CP(C)C/C=C\Cc1ccccc1 C12H17P
H -1.453 0.402 -0.102
H 2.287 -1.028 0.911
H -1.741 0.640 2.423
H 0.355 -2.281 1.150
C 0.065 -2.075 0.127
H 3.121 0.951 -1.181
C -1.718 1.731 2.451
C 0.527 -1.081 -2.005
C -1.386 1.471 -0.315
H 1.173 -0.499 -2.649
H -2.381 1.854 -0.544
C 0.856 1.455 1.408
P -0.694 2.423 1.091
C -0.687 -1.550 -2.489
H -0.759 1.612 -1.194
H -2.736 2.109 2.365
H 0.614 0.401 1.557
H -1.320 2.056 3.412
C -1.536 -2.281 -1.662
H -2.484 -2.640 -2.037
H 3.050 -1.358 -0.627
C 1.850 1.644 0.308
H -1.805 -3.114 0.297
C -1.155 -2.546 -0.353
H -0.976 -1.340 -3.509
C 2.232 -0.809 -0.157
C 2.437 0.668 -0.390
H 2.088 2.672 0.054
H 1.259 1.846 2.347
C 0.917 -1.334 -0.689